Calculated proton affinities (isolated molecules, 298.15 K, ±1.9 kJ/mol)

Fc1nc[nH]n1:

ion formed	atom	proton affinity (kJ/mol)
Fc1n[nH]c[nH+]1	N	846.4
Fc1nc[nH][nH+]1	N	810.7

O=C(O)C=CCF:

ion formed	atom	proton affinity (kJ/mol)
OC(=[OH+])C=CCF	O	819.8

CS(=O)(=O)C=CCO:

ion formed	atom	proton affinity (kJ/mol)
CS(=O)(=[OH+])C=CCO	O	833.5

O=C(CCCO)C(O)c1ccc(Cl)cc1:

ion formed	atom	proton affinity (kJ/mol)
OCCCC(=[OH+])C(O)c1ccc(Cl)cc1	O	884.4
O=C(CCCO)C([OH2+])c1ccc(Cl)cc1	O	841.7